Calculated enthalpies of isomers (gas phase, 298.15 K):

C7H11NO4 (±0.2 kcal/mol)

isomer: ΔH relative to the lowest isomer listed (kcal/mol)
CO[C@@H]1CCC(=O)[C@@H]([N+](=O)[O-])C1: 0.0
CO[C@@H]1CCC(=O)[C@H]([N+](=O)[O-])C1: 1.1

C14H27N3O3S3 (±1 kcal/mol)

CN(C)[C@@H]1O[C@@]2(S(=O)(=O)C3CCCCC3)[C@H](CCS[C@H]2NN)S1: 0.0
CS[C@@H]1[C@@H](SC)C1(NO)OC(=O)[C@@H]1C[C@@](N)(CN(C)C)S[C@H]1C: 19.1

C6H9NO3 (±0.2 kcal/mol)

CC(=O)C[C@@H]1C(=O)N[C@@H]1O: 0.0
CC(=O)C[C@@H]1C(=O)N[C@H]1O: 2.1